Computed conformers (isolated molecules, atoms numbered as in the SMILES, hydrogens last, ±0.4 kJ/mol)

N[C@@](O)(C[C@H]1CO1)B(O)O

conformer: shape, energy above the lowest (kJ/mol)
1: H11-N1-C2-O3 -50°; N1-C2-O3-H13 -67°; N1-C2-C4-C5 -173°; C2-C4-C5-C6 -148°; N1-C2-B8-O9 52°; hydrogen bond O10-H···O7 1.81 Å, 0.00
2: H11-N1-C2-O3 63°; N1-C2-O3-H13 47°; N1-C2-C4-C5 -170°; C2-C4-C5-C6 -147°; N1-C2-B8-O9 41°; hydrogen bond O10-H···O7 1.79 Å, 13.17
3: H11-N1-C2-O3 -68°; N1-C2-O3-H13 -155°; N1-C2-C4-C5 61°; C2-C4-C5-C6 90°; N1-C2-B8-O9 161°; hydrogen bond O10-H···N1 2.29 Å, 13.19

C[C@@H]1CC[C@@H](N(C)c2ccccc2)[C@H]2NC[C@H](NN)CC[C@@H]21

1: C4-C5-N6-C7 85°; C5-N6-C8-C9 -143°; C16-C17-N18-N19 63°; C17-N18-N19-H46 85°; C1 on C2 axial; N6 on C5 axial; N15 on C14 equatorial; C21 on C22 equatorial, 0.00
2: C4-C5-N6-C7 -53°; C5-N6-C8-C9 57°; C16-C17-N18-N19 67°; C17-N18-N19-H46 30°; C1 on C2 axial; N6 on C5 axial; N15 on C14 equatorial; C21 on C22 equatorial, 1.74
3: C4-C5-N6-C7 -54°; C5-N6-C8-C9 60°; C16-C17-N18-N19 72°; C17-N18-N19-H46 29°; C1 on C2 axial; N6 on C5 axial; N15 on C14 equatorial; C21 on C22 equatorial, 1.82
4: C4-C5-N6-C7 80°; C5-N6-C8-C9 44°; C16-C17-N18-N19 169°; C17-N18-N19-H46 -85°; C1 on C2 axial; N6 on C5 axial; N15 on C14 equatorial; C21 on C22 equatorial, 4.62
5: C4-C5-N6-C7 -56°; C5-N6-C8-C9 -122°; C16-C17-N18-N19 71°; C17-N18-N19-H46 88°; C1 on C2 axial; N6 on C5 axial; N15 on C14 equatorial; C21 on C22 equatorial, 5.13